## Geometry and vibrations, calculated (gas phase, Å, at the energy minimum)

### CCc1c(/C=N/C2CCCCC2)ccc(P(C)C)c1N, C17H27N2P

Harmonic vibrations (cm^-1): 17, 36, 44, 50, 66, 88, 116, 126, 139, 171, 189, 205, 214, 217, 225, 230, 240, 273, 297, 299, 340, 359, 361, 380, 399, 420, 441, 455, 464, 478, 519, 544, 581, 601, 617, 657, 687, 704, 735, 758, 793, 796, 799, 817, 823, 832, 854, 862, 887, 904, 916, 923, 941, 957, 969, 984, 990, 991, 1021, 1052, 1068, 1087, 1092, 1110, 1115, 1123, 1152, 1183, 1193, 1210, 1224, 1262, 1273, 1274, 1289, 1293, 1300, 1314, 1329, 1337, 1338, 1352, 1363, 1372, 1381, 1386, 1387, 1390, 1407, 1426, 1447, 1466, 1471, 1480, 1484, 1487, 1491, 1493, 1495, 1498, 1503, 1511, 1515, 1522, 1601, 1633, 1670, 1693, 2931, 2985, 3017, 3019, 3024, 3027, 3028, 3029, 3030, 3031, 3043, 3074, 3076, 3077, 3079, 3084, 3097, 3118, 3118, 3128, 3131, 3132, 3134, 3173, 3203, 3512, 3644
Zero-point energy: 1084 kJ/mol
Entropy at 298.15 K (vibrations below 60 cm^-1 counted as 60): 630.5 J/(mol K)
Rotational constants (GHz): 0.863, 0.115, 0.108

47
CCc1c(/C=N/C2CCCCC2)ccc(P(C)C)c1N C17H27N2P
H 3.082 -0.353 -6.223
H -1.814 -2.397 5.378
H -1.005 1.409 5.422
H -1.168 3.239 -1.084
C -0.588 0.666 1.167
C -0.129 -0.594 0.749
H -0.148 2.747 1.129
H 2.227 1.448 -3.009
H -0.206 -1.331 -3.625
C 0.635 -0.851 -0.484
C 1.371 -1.011 -5.080
H 3.309 0.489 -2.009
C -0.406 -1.730 1.516
H 2.107 0.949 -5.562
N 0.742 -0.057 -1.473
N -1.820 1.985 2.788
C -1.389 2.294 -0.588
C -1.362 0.741 2.340
H 3.915 -0.915 -3.965
C 2.654 0.450 -2.881
H 0.122 0.361 -3.974
H -2.364 2.383 -0.106
H -1.347 -2.531 3.251
H 4.235 0.775 -4.312
H -1.773 0.557 6.768
P -2.637 -0.198 4.628
H -3.399 -2.507 4.576
H -0.492 -0.242 5.824
C -2.783 -1.913 5.248
H 1.777 -2.019 -4.950
H 1.102 -1.844 -0.517
C -0.290 1.935 0.413
H -3.283 -1.871 6.215
H -1.935 2.669 2.059
H 1.935 -1.520 -2.416
H 0.699 -1.050 -5.938
C -1.344 0.437 5.773
C -1.631 -0.404 3.118
C 1.510 -0.522 -2.613
C -1.146 -1.635 2.682
H -2.655 1.920 3.355
C 3.436 0.055 -4.130
C 2.517 -0.041 -5.344
H 0.643 1.819 -0.130
H -1.458 1.517 -1.346
C 0.593 -0.616 -3.829
H -0.038 -2.693 1.187

### OC[SiH2]OCc1ccncc1, C7H11NO2Si

Harmonic vibrations (cm^-1): 24, 34, 52, 101, 148, 181, 220, 234, 252, 314, 384, 399, 480, 582, 599, 669, 676, 738, 745, 795, 807, 824, 837, 892, 938, 963, 980, 1005, 1008, 1037, 1042, 1088, 1104, 1138, 1194, 1230, 1236, 1245, 1268, 1308, 1351, 1387, 1411, 1446, 1481, 1507, 1532, 1613, 1650, 2246, 2277, 2994, 3027, 3042, 3074, 3169, 3172, 3188, 3210, 3843
Zero-point energy: 451 kJ/mol
Entropy at 298.15 K (vibrations below 60 cm^-1 counted as 60): 450.2 J/(mol K)
Rotational constants (GHz): 1.776, 0.598, 0.562

22
OC[SiH2]OCc1ccncc1 C7H11NO2Si
H 3.313 2.045 0.764
H -0.821 -1.669 1.332
H -1.502 1.306 0.816
H 1.278 -2.293 0.674
H -0.893 -3.326 0.726
C 0.279 1.064 -0.362
C 0.254 2.030 1.827
C 2.245 1.871 0.745
C 1.653 1.283 -0.364
C -0.399 0.452 -1.559
O 0.668 -2.165 -0.054
N 1.572 2.243 1.838
O -1.650 -0.122 -1.225
H -0.585 1.228 -2.303
H 2.261 0.987 -1.209
Si -1.822 -1.725 -0.923
H -0.281 2.336 2.717
C -0.670 -2.291 0.444
C -0.433 1.453 0.765
H 0.271 -0.288 -2.006
H -3.221 -1.911 -0.506
H -1.517 -2.509 -2.137

### S=C(Br)COc1ccccc1, C8H7BrOS

Harmonic vibrations (cm^-1): 28, 34, 73, 155, 231, 258, 277, 358, 403, 420, 497, 514, 538, 593, 627, 703, 764, 796, 834, 903, 947, 979, 998, 1015, 1043, 1048, 1106, 1110, 1171, 1198, 1203, 1254, 1300, 1338, 1361, 1385, 1481, 1493, 1534, 1640, 1652, 3051, 3107, 3186, 3194, 3206, 3211, 3216
Zero-point energy: 344 kJ/mol
Entropy at 298.15 K (vibrations below 60 cm^-1 counted as 60): 428.5 J/(mol K)
Rotational constants (GHz): 1.177, 0.442, 0.389

18
S=C(Br)COc1ccccc1 C8H7BrOS
H -1.954 0.462 -1.587
H 2.283 1.724 -0.708
C -1.186 -1.455 -2.090
H -3.004 -0.903 -1.171
Br -0.570 -3.034 -1.236
C 0.007 -0.089 1.822
H 0.175 0.746 -1.474
H 1.493 0.384 3.280
H -0.647 -0.607 2.508
C -0.371 0.013 0.485
H 2.967 1.558 1.664
S -0.972 -1.168 -3.652
C 0.445 0.664 -0.432
C 1.204 0.468 2.242
C 1.648 1.220 0.007
C 2.033 1.127 1.335
C -1.975 -0.544 -1.166
O -1.576 -0.564 0.176

### CC(C)c1ccc2c(B(O)O)cc(NN)cc2n1, C12H16BN3O2

Harmonic vibrations (cm^-1): 26, 44, 56, 68, 115, 122, 124, 155, 197, 230, 237, 244, 263, 269, 315, 318, 335, 366, 381, 426, 443, 474, 519, 533, 538, 560, 583, 613, 642, 661, 684, 695, 716, 724, 793, 814, 850, 881, 886, 916, 921, 934, 962, 976, 978, 1001, 1004, 1029, 1045, 1061, 1121, 1136, 1162, 1194, 1212, 1232, 1257, 1283, 1321, 1327, 1336, 1359, 1364, 1394, 1400, 1401, 1421, 1436, 1445, 1456, 1493, 1498, 1510, 1514, 1530, 1553, 1614, 1650, 1654, 1688, 3031, 3033, 3068, 3104, 3111, 3116, 3118, 3178, 3188, 3189, 3226, 3468, 3535, 3592, 3845, 3884
Zero-point energy: 732 kJ/mol
Entropy at 298.15 K (vibrations below 60 cm^-1 counted as 60): 555.0 J/(mol K)
Rotational constants (GHz): 0.621, 0.252, 0.189

34
CC(C)c1ccc2c(B(O)O)cc(NN)cc2n1 C12H16BN3O2
H -4.597 0.366 2.840
C -0.206 0.124 -2.065
H -0.748 -0.324 3.104
C -0.591 -0.223 2.039
B 3.445 0.648 0.315
C 2.099 0.456 -0.470
C -0.312 0.014 -0.663
C 2.149 0.570 -1.845
H 2.369 -0.675 -4.931
H 2.441 0.885 -5.442
N 2.328 0.293 -4.633
H -2.503 -1.845 3.392
C -1.685 -0.363 1.148
H -1.107 -0.014 -2.651
O 3.657 0.039 1.516
O 4.468 1.410 -0.178
H 3.084 0.760 -2.355
C 0.842 0.169 0.148
H 0.289 0.182 -4.520
N -1.553 -0.251 -0.156
N 1.079 0.592 -4.042
H -2.756 -2.773 1.913
C 0.657 0.039 1.545
C -3.117 -1.926 2.494
C 1.003 0.403 -2.656
H 1.504 0.138 2.207
C -3.071 -0.636 1.678
H -3.705 -0.751 0.799
H -4.139 -2.136 2.810
C -3.578 0.548 2.501
H -3.568 1.465 1.913
H 4.242 1.862 -0.991
H 4.531 0.248 1.854
H -2.954 0.704 3.382

### N[C@@H]1CC[C@@]2(OC(=O)[C@H]3CCC[C@H](Cl)S3)CNCC[C@@H]2N1, C14H24ClN3O2S

Harmonic vibrations (cm^-1): 17, 60, 71, 77, 98, 120, 141, 153, 177, 183, 223, 228, 248, 268, 276, 293, 294, 312, 335, 346, 372, 378, 398, 407, 432, 456, 466, 505, 526, 543, 552, 582, 638, 656, 699, 725, 777, 780, 782, 796, 812, 852, 856, 872, 888, 892, 903, 923, 947, 955, 964, 986, 1000, 1014, 1027, 1049, 1062, 1083, 1097, 1120, 1128, 1129, 1161, 1166, 1168, 1171, 1190, 1198, 1206, 1213, 1224, 1238, 1240, 1266, 1277, 1288, 1300, 1317, 1323, 1336, 1349, 1352, 1354, 1361, 1367, 1377, 1381, 1392, 1400, 1402, 1417, 1426, 1432, 1476, 1478, 1483, 1486, 1488, 1490, 1496, 1498, 1502, 1514, 1653, 1773, 2905, 2924, 2933, 2939, 3031, 3033, 3037, 3037, 3045, 3058, 3078, 3083, 3088, 3089, 3095, 3099, 3111, 3118, 3121, 3140, 3482, 3510, 3552, 3583
Zero-point energy: 1021 kJ/mol
Entropy at 298.15 K (vibrations below 60 cm^-1 counted as 60): 591.6 J/(mol K)
Rotational constants (GHz): 0.350, 0.255, 0.208

45
N[C@@H]1CC[C@@]2(OC(=O)[C@H]3CCC[C@H](Cl)S3)CNCC[C@@H]2N1 C14H24ClN3O2S
C -1.415 2.319 -0.940
H 2.066 1.978 1.146
N 0.255 -1.408 1.424
O 0.930 2.784 -0.794
H -2.996 2.165 -2.343
H 1.262 1.134 3.382
H -1.417 3.394 -1.111
H 1.630 -2.383 -2.852
C -2.634 0.334 0.554
H 2.893 0.503 1.631
C -3.288 -0.124 -0.731
C -2.072 1.624 -2.134
H -2.888 -0.222 -2.835
O 0.200 0.685 -0.373
C 0.910 -2.090 -0.842
C 1.924 0.916 1.339
Cl -3.675 -0.028 1.963
C 1.271 -1.281 0.394
H -0.044 1.165 2.201
C 0.043 1.970 -0.708
N -0.394 -1.116 3.641
C -2.389 0.146 -1.937
H 3.464 -0.115 -0.666
H 0.870 -3.150 -0.579
H -0.145 -0.777 4.561
S -2.372 2.127 0.595
C 1.496 0.200 0.063
C 1.936 -1.868 -1.943
H -3.488 -1.194 -0.651
H 2.253 -1.635 0.754
H 2.902 -2.294 -1.625
H -1.695 -0.186 0.735
N 2.038 -0.441 -2.221
C 0.905 0.685 2.454
H -1.256 -0.656 3.369
C 2.521 0.294 -1.062
H 1.581 -1.253 3.068
H 2.682 1.334 -1.329
H 2.646 -0.277 -3.010
H -0.078 -1.793 -1.190
H -1.419 1.745 -3.001
C 0.651 -0.801 2.687
H -4.245 0.389 -0.843
H -1.461 -0.414 -1.835
H 0.042 -2.384 1.594

### N[C@@H]1CC[C@@]2(OC(=O)[C@H]3CCC[C@H](Cl)S3)CNCC[C@H]2N1, C14H24ClN3O2S

Harmonic vibrations (cm^-1): 14, 23, 56, 71, 93, 117, 135, 148, 159, 178, 200, 223, 249, 268, 278, 294, 303, 308, 318, 333, 350, 366, 398, 418, 426, 443, 472, 484, 507, 526, 567, 608, 670, 678, 693, 733, 753, 763, 783, 790, 798, 847, 851, 859, 866, 886, 905, 915, 931, 950, 954, 967, 1006, 1009, 1026, 1045, 1052, 1059, 1076, 1102, 1126, 1130, 1147, 1153, 1172, 1174, 1184, 1187, 1197, 1206, 1212, 1222, 1234, 1259, 1277, 1281, 1292, 1316, 1332, 1334, 1348, 1352, 1358, 1370, 1376, 1379, 1380, 1387, 1392, 1400, 1410, 1415, 1434, 1478, 1482, 1486, 1486, 1489, 1497, 1499, 1500, 1503, 1508, 1661, 1769, 3015, 3025, 3026, 3032, 3033, 3039, 3042, 3042, 3050, 3059, 3079, 3087, 3090, 3091, 3094, 3098, 3104, 3117, 3119, 3126, 3488, 3490, 3528, 3579
Zero-point energy: 1020 kJ/mol
Entropy at 298.15 K (vibrations below 60 cm^-1 counted as 60): 601.5 J/(mol K)
Rotational constants (GHz): 0.466, 0.150, 0.129

45
N[C@@H]1CC[C@@]2(OC(=O)[C@H]3CCC[C@H](Cl)S3)CNCC[C@H]2N1 C14H24ClN3O2S
H 1.431 -2.040 1.121
H 3.603 -0.848 0.671
C -3.283 0.083 -1.619
C 0.272 0.010 -2.777
H -2.595 2.657 -0.849
S 0.859 -1.155 3.199
C 3.193 -0.926 1.680
H -0.852 -2.187 -1.632
O 1.328 1.164 0.763
H 4.764 0.227 2.561
C -1.606 1.361 0.376
C -0.276 1.034 -1.788
H -0.879 2.125 0.642
H -4.029 -0.671 -1.875
H 3.576 -1.852 2.116
H 0.511 1.687 -1.417
H -4.138 0.476 0.316
C 1.679 -1.080 1.573
C 3.123 0.257 3.936
H 1.070 -0.572 -2.305
C -0.823 -0.946 -3.228
C 3.675 0.259 2.513
H -2.335 -1.224 -0.236
N -2.815 2.004 -0.108
C -2.038 -0.634 -1.108
H 1.247 1.208 3.428
H 3.398 1.189 2.018
H 3.501 1.123 4.481
H 0.703 0.509 -3.644
H -0.977 -2.624 -4.346
C 1.611 0.318 3.938
O -0.048 -0.507 0.104
H -3.064 0.641 -2.532
H 3.432 -0.640 4.475
C -3.811 1.044 -0.560
H -1.855 0.807 1.287
H -1.008 1.666 -2.296
C -0.980 0.366 -0.613
N -1.518 -1.578 -2.097
C 0.993 0.003 0.769
Cl 0.981 0.393 5.604
N -0.273 -1.929 -4.133
H -1.575 -0.378 -3.781
H -4.678 1.589 -0.931
H 0.501 -2.413 -3.693